A relaxed molecule, calculated positions (nm). Atoms in the order of the SMILES, hydrogens last

## CS(=O)(=O)[C@@H]1O[C@H]1F

atom x y z
C1 0.1197 -0.0354 -0.1461
S2 0.0878 0.0525 0.0031
O3 0.1990 0.0380 0.0918
O4 0.0364 0.1817 -0.0306
C5 -0.0457 -0.0413 0.0741
O6 -0.1640 -0.0485 -0.0071
C7 -0.1693 0.0277 0.1089
F8 -0.2447 -0.0237 0.2073
H9 0.0293 -0.0352 -0.2064
H10 0.1514 -0.1364 -0.1216
H11 0.1997 0.0185 -0.1963
H12 -0.0170 -0.1320 0.1257
H13 -0.1825 0.1342 0.0972

Bonds of each atom but hydrogen, with their lengths:
C1: S2 0.1761, H9 0.1087, H10 0.1087, H11 0.1087
S2: C1 0.1761, O3 0.1430, O4 0.1431, C5 0.1779
O3: S2 0.1430
O4: S2 0.1431
C5: S2 0.1779, O6 0.1437, C7 0.1458, H12 0.1082
O6: C5 0.1437, C7 0.1389
C7: C5 0.1458, O6 0.1389, F8 0.1342, H13 0.1080
F8: C7 0.1342

Double bonds: S2=O3, S2=O4